# Calculated conformers (isolated molecules, atoms numbered as in the SMILES, hydrogens last, ±0.4 kJ/mol)

## N#Cc1ccc([C@@H]2C[C@@H]2/C=C\CN)cc1

conformer: shape | energy above the lowest (kJ/mol)
1: C5-C6-C7-C8 21°; C8-C9-C10-C11 -141°; C10-C11-C12-N13 122°; C11-C12-N13-H26 61° | 0.0
2: C5-C6-C7-C8 -36°; C8-C9-C10-C11 150°; C10-C11-C12-N13 -126°; C11-C12-N13-H26 -177° | 4.0
3: C5-C6-C7-C8 139°; C8-C9-C10-C11 174°; C10-C11-C12-N13 92°; C11-C12-N13-H26 173° | 5.2
4: C5-C6-C7-C8 -160°; C8-C9-C10-C11 58°; C10-C11-C12-N13 -123°; C11-C12-N13-H26 -175° | 8.1
5: C5-C6-C7-C8 -9°; C8-C9-C10-C11 54°; C10-C11-C12-N13 -117°; C11-C12-N13-H26 52° | 9.9

## N#Cc1ccc([C@@H]2C[C@H]2/C=C\CN)cc1

1: C5-C6-C7-C8 -150°; C8-C9-C10-C11 -154°; C10-C11-C12-N13 125°; C11-C12-N13-H26 175° | 0.0
2: C5-C6-C7-C8 32°; C8-C9-C10-C11 -57°; C10-C11-C12-N13 129°; C11-C12-N13-H26 175° | 7.1
3: C5-C6-C7-C8 33°; C8-C9-C10-C11 -49°; C10-C11-C12-N13 -124°; C11-C12-N13-H26 -61° | 7.8
4: C5-C6-C7-C8 124°; C8-C9-C10-C11 -68°; C10-C11-C12-N13 131°; C11-C12-N13-H26 176° | 12.9

## N#Cc1ccc([C@@H]2C[C@@H]2/C=C/CO)cc1

1: C5-C6-C7-C8 148°; C8-C9-C10-C11 148°; C10-C11-C12-O13 -119°; C11-C12-O13-H26 56° | 0.0
2: C5-C6-C7-C8 -38°; C8-C9-C10-C11 149°; C10-C11-C12-O13 119°; C11-C12-O13-H26 -55° | 0.1
3: C5-C6-C7-C8 -177°; C8-C9-C10-C11 16°; C10-C11-C12-O13 112°; C11-C12-O13-H26 -56° | 0.6
4: C5-C6-C7-C8 140°; C8-C9-C10-C11 148°; C10-C11-C12-O13 5°; C11-C12-O13-H26 64° | 2.9

## N#Cc1ccc([C@@H]2C[C@@H]2/C=C\CO)cc1

1: C5-C6-C7-C8 21°; C8-C9-C10-C11 -138°; C10-C11-C12-O13 124°; C11-C12-O13-H26 -63° | 0.0
2: C5-C6-C7-C8 -35°; C8-C9-C10-C11 149°; C10-C11-C12-O13 -122°; C11-C12-O13-H26 53° | 3.8
3: C5-C6-C7-C8 -40°; C8-C9-C10-C11 169°; C10-C11-C12-O13 89°; C11-C12-O13-H26 58° | 6.8
4: C5-C6-C7-C8 138°; C8-C9-C10-C11 169°; C10-C11-C12-O13 74°; C11-C12-O13-H26 174° | 7.3
5: C5-C6-C7-C8 19°; C8-C9-C10-C11 65°; C10-C11-C12-O13 -128°; C11-C12-O13-H26 57° | 9.6

## N#Cc1ccc([C@@H]2C[C@H]2/C=C/CO)cc1

1: C5-C6-C7-C8 -150°; C8-C9-C10-C11 -19°; C10-C11-C12-O13 120°; C11-C12-O13-H26 -57° | 0.0
2: C5-C6-C7-C8 -149°; C8-C9-C10-C11 -20°; C10-C11-C12-O13 6°; C11-C12-O13-H26 64° | 1.8
3: C5-C6-C7-C8 156°; C8-C9-C10-C11 -147°; C10-C11-C12-O13 124°; C11-C12-O13-H26 169° | 4.9
4: C5-C6-C7-C8 123°; C8-C9-C10-C11 -16°; C10-C11-C12-O13 121°; C11-C12-O13-H26 -56° | 6.2
5: C5-C6-C7-C8 -50°; C8-C9-C10-C11 33°; C10-C11-C12-O13 120°; C11-C12-O13-H26 -55° | 7.6

## N#Cc1ccc([C@@H]2C[C@@H]2/C=C/N)cc1

1: C5-C6-C7-C8 -162°; C8-C9-C10-C11 33°; C10-C11-N12-H23 -149° | 0.0
2: C5-C6-C7-C8 146°; C8-C9-C10-C11 147°; C10-C11-N12-H23 -18° | 1.4
3: C5-C6-C7-C8 153°; C8-C9-C10-C11 31°; C10-C11-N12-H23 149° | 3.0
4: C5-C6-C7-C8 149°; C8-C9-C10-C11 29°; C10-C11-N12-H23 148° | 3.2